## Computed isomers (gas phase, 298.15 K)

### C6H6ClF3 (±1.9 kJ/mol)

isomer,enthalpy above the lowest of these (kJ/mol)
FC(F)(F)/C=C/[C@@H]1C[C@H]1Cl,39
C#CCC[C@@H](Cl)C(F)(F)F,57
FC(F)(F)/C(=C/Cl)C1CC1,42
C=C(/C=C/CCl)C(F)(F)F,0
CC#C[C@@H](Cl)CC(F)(F)F,48
C#CC[C@@H](Cl)CC(F)(F)F,50

### C13H19N3O2 (±1.2 kJ/mol)

isomer,enthalpy above the lowest of these (kJ/mol)
CN[C@@H]1c2noc(C(N)=O)c2[C@H]2CCCCC[C@@H]21,8
CN[C@@H]1c2noc(C(N)=O)c2[C@@H]2CCCCC[C@H]12,5
CN[C@@H]1c2noc(C(N)=O)c2[C@@H]2CCCCC[C@@H]12,1
CN[C@@H]1c2noc(C(N)=O)c2[C@H]2CCCCC[C@H]21,0

### C13H25NO (±1 kJ/mol)

isomer,enthalpy above the lowest of these (kJ/mol)
CC[C@@H]1CCC[C@@H](CO[C@H]2CCCN2)C1,5
CC[C@@H]1CCC[C@H](CO[C@@H]2CCCN2)C1,0
CC[C@@H]1CCC[C@@H](CO[C@@H]2CCCN2)C1,6
CC[C@@H]1CCC[C@H](CO[C@H]2CCCN2)C1,1

### C11H9F3O3 (±3 kJ/mol)

isomer,enthalpy above the lowest of these (kJ/mol)
Cc1ccc(C(=O)CC(=O)OC(F)(F)F)cc1,6
O=C(CCC(=O)c1ccccc1)OC(F)(F)F,0
O=C(CCC(=O)C(F)(F)F)Oc1ccccc1,52
COc1ccc(C(=O)CC(=O)C(F)(F)F)cc1,122
O=C(CO)CC(=O)c1ccc(C(F)(F)F)cc1,63
O=C[C@@H](Cc1ccc(C(F)(F)F)cc1)C(=O)O,8

### C20H28N4 (±1.4 kJ/mol)

isomer,enthalpy above the lowest of these (kJ/mol)
C[C@@H]1CCCCc2nnn(/C=N\CC(C)(C)c3ccccc3)c2C1,26
C[C@@H]1CCCCc2nnn(/C=N/CC(C)(C)c3ccccc3)c2C1,0

### C14H18N2O6 (±1.3 kJ/mol)

isomer,enthalpy above the lowest of these (kJ/mol)
CO[C@@H]1c2ccncc2[C@@H](N(C)C)[C@@H](C(=O)O)[C@]1(O)C(=O)O,9
CO[C@@H]1c2ccncc2[C@@H](N(C)C)[C@H](C(=O)O)[C@]1(O)C(=O)O,0
CO[C@@H]1c2ccncc2[C@H](N(C)C)[C@@H](C(=O)O)[C@]1(O)C(=O)O,0
CO[C@@H]1c2ccncc2[C@@H](N(C)C)[C@H](C(=O)O)[C@@]1(O)C(=O)O,12

### C8H6F3NO2 (±1 kJ/mol)

isomer,enthalpy above the lowest of these (kJ/mol)
C#CC[C@@H]1C(=O)NC(=O)[C@@H]1C(F)(F)F,16
C#CC[C@@H]1C(=O)NC(=O)[C@H]1C(F)(F)F,0

### C11H13FN4OS (±1.2 kJ/mol)

isomer,enthalpy above the lowest of these (kJ/mol)
O=C(Nc1cccnn1)[C@@]12NCC[C@H]1C[C@@H](F)S2,59
O=C(Nc1cccnn1)[C@@]12NCC[C@H]1C[C@H](F)S2,53
O=C(Nc1cccnn1)[C@@]12NCC[C@@H]1C[C@@H](F)S2,2
O=C(Nc1cccnn1)[C@@]12NCC[C@@H]1C[C@H](F)S2,0